Conformers of CC/C=C/[C@H](O)c1ccncc1 (computed, isolated molecules, atoms numbered as in the SMILES, hydrogens last, ±0.4 kJ/mol):

{"conformer": "1", "shape": "C1-C2-C3-C4 117°; C3-C4-C5-O6 -120°; C4-C5-O6-H21 50°; C4-C5-C7-C8 -63°", "relative_energy_kj_per_mol": 0.00}
{"conformer": "2", "shape": "C1-C2-C3-C4 -1°; C3-C4-C5-O6 -119°; C4-C5-O6-H21 50°; C4-C5-C7-C8 -63°", "relative_energy_kj_per_mol": 0.19}
{"conformer": "3", "shape": "C1-C2-C3-C4 -120°; C3-C4-C5-O6 -117°; C4-C5-O6-H21 51°; C4-C5-C7-C8 122°", "relative_energy_kj_per_mol": 0.29}
{"conformer": "4", "shape": "C1-C2-C3-C4 117°; C3-C4-C5-O6 -124°; C4-C5-O6-H21 -177°; C4-C5-C7-C8 -91°", "relative_energy_kj_per_mol": 4.49}
{"conformer": "5", "shape": "C1-C2-C3-C4 -120°; C3-C4-C5-O6 -124°; C4-C5-O6-H21 -175°; C4-C5-C7-C8 -92°", "relative_energy_kj_per_mol": 4.57}